Calculated vibrations (gas phase, harmonic)

**O=C(Br)C(=O)Cc1ccccc1, C9H7BrO2**

Frequencies (harmonic, cm-1): 17, 24, 59, 84, 172, 185, 282, 348, 375, 379, 410, 472, 536, 566, 572, 628, 707, 730, 767, 845, 861, 883, 939, 959, 991, 1010, 1020, 1051, 1098, 1134, 1175, 1202, 1219, 1250, 1302, 1335, 1366, 1472, 1490, 1533, 1635, 1652, 1782, 1817, 3077, 3141, 3175, 3183, 3191, 3201, 3211
Zero-point energy: 361.9 kJ/mol
Entropy at 298.15 K (vibrations below 60 cm^-1 counted as 60): 446.5 J/(mol K)
Rotational constants (GHz): 1.285, 0.363, 0.350

**O=C(Br)C(=O)OC(F)(F)F, C3BrF3O3**

Frequencies (harmonic, cm-1): 17, 63, 107, 108, 212, 236, 363, 386, 393, 463, 537, 598, 629, 631, 762, 812, 886, 998, 1193, 1260, 1281, 1316, 1826, 1856
Zero-point energy: 101.3 kJ/mol
Entropy at 298.15 K (vibrations below 60 cm^-1 counted as 60): 414.0 J/(mol K)
Rotational constants (GHz): 2.669, 0.408, 0.377

**O=C(C(=O)C(F)(F)F)c1ccco1, C7H3F3O3**

Frequencies (harmonic, cm-1): 3, 56, 82, 122, 162, 194, 216, 280, 306, 380, 457, 470, 542, 553, 603, 657, 663, 733, 783, 818, 834, 871, 900, 917, 946, 1042, 1109, 1129, 1205, 1222, 1246, 1261, 1311, 1366, 1436, 1504, 1600, 1721, 1804, 3269, 3289, 3297
Zero-point energy: 247.4 kJ/mol
Entropy at 298.15 K (vibrations below 60 cm^-1 counted as 60): 438.9 J/(mol K)
Rotational constants (GHz): 2.108, 0.449, 0.396